## Acidities, calculated (gas phase, 298.15 K, ±0.5 kcal/mol)

### CN(C)C(C)(C)CC(N)=O

ion formed: atom | deprotonation enthalpy (kcal/mol)
- CN(C)C(C)(C)CC([NH-])=O: N | 361.7
- CN(C)C(C)(C)[CH-]C(N)=O: C | 373.7

### O=C(Cc1cccc(Cl)c1)C1NCC2CCOC21

- O=C([CH-]c1cccc(Cl)c1)C1NCC2CCOC21: C | 340.2
- O=C(Cc1cccc(Cl)c1)[C-]1NCC2CCOC12: C | 354.8
- O=C(Cc1cccc(Cl)c1)C1[N-]CC2CCOC21: N | 369.1

### O=C(CCl)Nc1cccc(F)c1

- O=C(CCl)[N-]c1cccc(F)c1: N | 340.1
- O=C([CH-]Cl)Nc1cccc(F)c1: C | 355.8